Computed bond dissociation enthalpies (gas phase, 298.15 K, ±0.4 kcal/mol):

O=C(O)C[SiH2]Cc1ccc(F)cc1

bond	radicals formed	bond dissociation enthalpy (kcal/mol)
C-F	O=C(O)C[SiH2]Cc1cc[c]cc1 + [F]	126.6
C-H	O=C(O)C[SiH2]Cc1c[c]c(F)cc1 + [H]	115.0
C-H	O=C(O)C[SiH2]Cc1[c]cc(F)cc1 + [H]	112.8
O-H	[O]C(=O)C[SiH2]Cc1ccc(F)cc1 + [H]	109.2
C-O	O=[C]C[SiH2]Cc1ccc(F)cc1 + [OH]	109.2
C-C	[CH2][SiH2]CC(=O)O + Fc1cc[c]cc1	103.7
C-H	O=C(O)[CH][SiH2]Cc1ccc(F)cc1 + [H]	97.2
C-C	O=[C]O + [CH2][SiH2]Cc1ccc(F)cc1	93.8
Si-H	O=C(O)C[SiH]Cc1ccc(F)cc1 + [H]	93.1
C-H	O=C(O)C[SiH2][CH]c1ccc(F)cc1 + [H]	89.9
C-Si	[CH2]C(=O)O + Fc1ccc(C[SiH2])cc1	87.8
C-Si	O=C(O)C[SiH2] + [CH2]c1ccc(F)cc1	79.9

S=CCC1CCC1

bond	radicals formed	bond dissociation enthalpy (kcal/mol)
C-H	S=CCC1[CH]CC1 + [H]	100.3
C-H	S=CCC1C[CH]C1 + [H]	100.0
C-H	S=CC[C]1CCC1 + [H]	97.7
C-H	S=[C]CC1CCC1 + [H]	91.6
C-C	[CH]=S + [CH2]C1CCC1	84.4
C-H	S=C[CH]C1CCC1 + [H]	77.9
C-C	[CH2]C=S + [CH]1CCC1	71.1

C=CCC(C)CS

bond	radicals formed	bond dissociation enthalpy (kcal/mol)
C-H	[CH]=CCC(C)CS + [H]	111.6
C-H	C=[C]CC(C)CS + [H]	107.6
C-H	[CH2]C(CS)CC=C + [H]	102.0
C-C	[CH]=C + [CH2]C(C)CS	101.3
C-H	C=CC[C](C)CS + [H]	95.5
C-H	C=CCC(C)[CH]S + [H]	94.7
C-C	C=CC[CH]CS + [CH3]	88.0
S-H	C=CCC(C)C[S] + [H]	86.7
C-H	C=C[CH]C(C)CS + [H]	86.2
C-C	C=CC[CH]C + [CH2]S	83.0
C-S	[CH2]C(C)CC=C + [SH]	75.5
C-C	[CH2]C=C + C[CH]CS	72.9